## Calculated conformers of O=C[C@@H](/C=C\c1ccncc1)CC(=O)O (gas phase, atoms numbered as in the SMILES, hydrogens last, machine-learned potential, ±0.1 kcal/mol)

conformer,shape,energy above the lowest (kcal/mol)
1,O1-C2-C3-C4 -109°; C2-C3-C4-C5 -121°; C4-C5-C6-C7 139°; C2-C3-C12-C13 66°; C3-C12-C13-O14 15°,0.00
2,O1-C2-C3-C4 -149°; C2-C3-C4-C5 -122°; C4-C5-C6-C7 -47°; C2-C3-C12-C13 -63°; C3-C12-C13-O14 -5°,0.62
3,O1-C2-C3-C4 116°; C2-C3-C4-C5 -102°; C4-C5-C6-C7 38°; C2-C3-C12-C13 -64°; C3-C12-C13-O14 7°,1.31
4,O1-C2-C3-C4 -116°; C2-C3-C4-C5 -116°; C4-C5-C6-C7 135°; C2-C3-C12-C13 58°; C3-C12-C13-O14 -153°,1.48